Isomers of C11H20N2S, calculated (gas phase, 298.15 K, ±0.03 eV)

| isomer | ΔH relative to the lowest isomer listed (eV) |
| --- | --- |
| C#CN[C@]1(C)CNC[C@H]1SC(C)(C)C | 1.955 |
| C1C[C@H]2CSC[C@@]23CNCC[C@H]3CN1 | 0.249 |
| C1CC[C@H]2SC[C@H]3CNCN[C@]32CC1 | 0.000 |